Geometry, calculated (gas phase, Å, at the energy minimum)

12
C4H5ClFN
C 0.544 0.334 -0.456
C -0.864 -0.129 -0.838
C 0.997 -0.279 0.845
H 0.576 1.418 -0.361
N -2.601 0.655 0.958
F 1.002 -1.642 0.725
H 1.246 0.038 -1.235
Cl 2.634 0.259 1.249
H -1.139 0.282 -1.807
H 0.359 -0.020 1.687
H -0.898 -1.215 -0.915
C -1.857 0.300 0.148
SMILES: N#CCC[C@@H](F)Cl

28
C11H15NO
C -1.532 1.759 0.052
H 3.275 -3.791 0.577
H -3.033 2.625 -1.196
H -2.062 -0.081 -0.884
H -3.852 1.448 1.508
H -2.804 3.409 0.371
H -0.748 -1.522 0.668
H 0.078 1.568 1.017
C 2.465 -0.227 -1.015
C -2.858 2.447 -0.132
H 3.520 -2.672 1.941
H -4.101 0.656 -0.049
C 1.366 -1.782 0.464
H 3.377 0.120 -1.477
H 1.387 -2.621 1.141
H -4.955 2.148 0.322
C 0.151 -1.153 0.189
C 3.857 -2.942 0.939
O 3.765 -1.843 0.054
C -4.009 1.623 0.445
H -1.251 1.055 -1.931
C 0.069 -0.072 -0.679
C -1.233 0.630 -0.923
C 1.249 0.381 -1.275
H 4.907 -3.212 0.972
H 1.213 1.225 -1.952
N -0.769 2.138 0.996
C 2.529 -1.313 -0.141
SMILES: CCC(=N)Cc1ccc(OC)cc1

26
C9H14O3
H -1.036 -2.064 -2.421
H 1.040 1.724 0.602
O -2.225 0.192 -0.292
C 0.247 -1.176 0.010
H -2.614 3.593 1.030
C -1.403 0.679 0.447
H -0.395 -2.051 0.101
O 0.528 0.414 -1.746
H -2.699 2.725 -0.529
C 2.270 -0.069 0.756
C 0.280 -0.734 -1.441
H -3.578 2.097 0.874
H 2.265 -2.037 -0.233
C 1.081 0.814 1.192
H 1.147 1.102 2.240
H 2.702 0.332 -0.159
C -2.683 2.623 0.553
H 0.595 -2.699 -2.250
H 1.631 -2.040 1.408
C 0.021 -1.798 -2.470
H -0.484 -0.500 1.892
O -1.512 1.909 0.964
H 0.260 -1.428 -3.462
C -0.179 -0.042 0.945
H 3.059 -0.105 1.504
C 1.682 -1.460 0.486
SMILES: COC(=O)[C@@H]1CCC[C@@H]1C(C)=O

26
C9H14O3
H -0.629 -1.369 0.054
H 1.824 -1.071 -3.720
C -2.033 1.128 0.037
C 0.170 0.481 0.811
H 1.197 0.821 0.685
O -0.675 -1.156 2.345
H -2.090 -0.400 -1.552
H -1.003 0.958 -1.845
O 0.485 -1.620 -2.231
H 1.919 0.145 3.099
H 1.021 -2.659 -3.870
C -1.404 0.295 -1.074
C -0.250 -0.430 -0.351
H -2.697 1.907 -0.334
H -0.369 2.491 0.190
C 0.872 0.396 3.273
C 0.050 -0.201 2.160
C 0.883 -0.753 -1.286
H 0.557 -0.005 4.231
H -2.604 0.480 0.705
H 0.799 1.483 3.270
H -1.047 2.073 1.759
O 1.999 -0.298 -1.240
C 1.492 -1.960 -3.190
C -0.814 1.681 0.769
H 2.345 -2.418 -2.696
SMILES: COC(=O)[C@@H]1CCC[C@H]1C(C)=O

22
C8H10N2O2
H 0.865 -2.853 0.772
C -1.153 0.534 -0.269
H -3.516 0.946 -1.371
H -0.931 -1.045 2.180
N 2.449 1.277 -0.976
C 3.023 0.162 -0.520
C -2.973 1.803 -0.981
N -0.219 -1.763 2.169
H 2.843 -1.778 0.371
H -0.686 -2.246 0.213
C 0.318 0.336 -0.335
O -1.915 -0.133 0.393
H -3.136 2.676 -1.602
C 0.198 -1.991 0.790
H 0.561 -1.436 2.723
C 2.315 -0.896 0.032
H -3.290 1.990 0.041
C 1.121 1.340 -0.883
O -1.563 1.558 -1.029
H 0.659 2.241 -1.261
C 0.929 -0.833 0.148
H 4.101 0.111 -0.607
SMILES: COC(=O)c1cnccc1CN

23
C7H15N
H 1.928 -1.325 0.902
C -0.821 2.946 -0.097
H -0.659 -3.651 -0.286
C 1.216 1.512 -0.147
N 1.650 0.326 -0.282
H -1.623 -0.719 -0.138
C -0.097 -2.965 0.347
H 0.787 -3.488 0.713
H -1.321 2.365 -0.872
H -1.584 3.397 0.535
H -0.270 3.750 -0.586
H 0.580 2.666 1.510
H 0.923 -1.975 -1.259
C 0.118 2.065 0.723
H -1.522 -1.671 -1.618
C 0.280 -1.704 -0.418
H -0.703 -0.112 -1.521
H 0.456 -0.454 1.323
H 1.704 2.262 -0.773
H -0.443 1.273 1.211
C -0.962 -1.008 -0.958
C 1.086 -0.771 0.485
H -0.723 -2.719 1.207
SMILES: CC/C=N\CC(C)C